# Calculated vibrations (gas phase, harmonic)

## C#C[C@H]1C[C@H]2C[C@H]3CSC[C@H](NC(=O)Oc4nnon4)[C@@H]3[C@H]2C1, C15H18N4O3S

Harmonic vibrations (cm^-1): 18, 30, 35, 51, 66, 75, 86, 102, 122, 152, 194, 198, 207, 227, 259, 288, 325, 334, 356, 404, 416, 424, 431, 459, 503, 523, 546, 561, 576, 640, 642, 644, 654, 690, 694, 708, 734, 743, 753, 764, 766, 807, 816, 827, 848, 860, 895, 913, 948, 956, 977, 988, 994, 1003, 1014, 1033, 1050, 1060, 1073, 1088, 1099, 1111, 1121, 1131, 1139, 1164, 1187, 1196, 1215, 1228, 1244, 1248, 1254, 1259, 1279, 1294, 1302, 1314, 1321, 1325, 1334, 1338, 1349, 1362, 1370, 1373, 1383, 1402, 1421, 1464, 1473, 1483, 1486, 1500, 1503, 1538, 1628, 1840, 2162, 3005, 3021, 3036, 3041, 3049, 3053, 3054, 3065, 3069, 3072, 3082, 3099, 3103, 3106, 3108, 3117, 3459, 3604
Zero-point energy: 205.2 kcal/mol
Entropy at 298.15 K (vibrations below 60 cm^-1 counted as 60): 614.2 J/(mol K)
Rotational constants (GHz): 0.376, 0.148, 0.120

## COC[C@H]1C(=O)NC(=O)[C@H]1[S@](C)=O, C7H11NO4S

Harmonic vibrations (cm^-1): 28, 64, 93, 118, 138, 146, 172, 222, 230, 238, 265, 296, 320, 355, 377, 420, 504, 556, 620, 642, 657, 675, 704, 767, 797, 854, 921, 944, 964, 982, 1010, 1070, 1104, 1130, 1169, 1182, 1188, 1206, 1236, 1238, 1282, 1318, 1331, 1338, 1364, 1381, 1423, 1466, 1470, 1478, 1502, 1509, 1521, 1792, 1843, 3010, 3020, 3042, 3076, 3081, 3089, 3094, 3148, 3150, 3164, 3623
Zero-point energy: 117.4 kcal/mol
Entropy at 298.15 K (vibrations below 60 cm^-1 counted as 60): 479.4 J/(mol K)
Rotational constants (GHz): 0.887, 0.737, 0.473

## COC[C@H]1C(=O)NC(=O)[C@H]1[S@@](C)=O, C7H11NO4S

Harmonic vibrations (cm^-1): 42, 56, 67, 112, 120, 160, 175, 186, 210, 235, 265, 290, 324, 344, 383, 418, 475, 556, 614, 629, 646, 667, 704, 730, 785, 874, 920, 956, 968, 988, 1009, 1075, 1113, 1141, 1176, 1180, 1188, 1203, 1216, 1245, 1258, 1304, 1340, 1342, 1369, 1379, 1426, 1456, 1467, 1484, 1501, 1514, 1541, 1795, 1842, 3003, 3009, 3044, 3049, 3057, 3065, 3128, 3148, 3152, 3173, 3626
Zero-point energy: 117.1 kcal/mol
Entropy at 298.15 K (vibrations below 60 cm^-1 counted as 60): 486.9 J/(mol K)
Rotational constants (GHz): 0.889, 0.663, 0.461